Electron affinities of radicals (computed, isolated molecules, 298.15 K, ±0.5 kcal/mol)

radical: anion | electron affinity (kcal/mol)
CCC1CO[C](C#N)C1: CCC1CO[C-](C#N)C1 | 23.1
CCC1CO[C](C(=O)OC)C1: CCC1CO[C-](C(=O)OC)C1 | 22.0